## Computed enthalpies of isomers of C7H16NO3P (isolated molecules, 298.15 K, ±0.02 eV)

isomer: relative enthalpy (eV)
NC[C@H]1CCC[C@@H](P(=O)(O)O)C1: 0.000
COC(CP(C)C)(OC)C(N)=O: 3.706
CC(=O)NCOCOCP(C)C: 3.846